## Bond strengths, calculated (gas phase, 298.15 K, from a machine-learned potential, ±0.02 eV)

### N#CC1CCCCC1

{"bond": "C-C", "radicals_formed": "[C]#N + [CH]1CCCCC1", "bond_dissociation_enthalpy_ev": 5.236}
{"bond": "C-H", "radicals_formed": "N#CC1[CH]CCCC1 + [H]", "bond_dissociation_enthalpy_ev": 4.355}
{"bond": "C-H", "radicals_formed": "N#CC1C[CH]CCC1 + [H]", "bond_dissociation_enthalpy_ev": 4.304}
{"bond": "C-H", "radicals_formed": "N#CC1CC[CH]CC1 + [H]", "bond_dissociation_enthalpy_ev": 4.302}
{"bond": "C-H", "radicals_formed": "N#C[C]1CCCCC1 + [H]", "bond_dissociation_enthalpy_ev": 3.926}

### N#CCC1CCC(O)CC1

{"bond": "C-C", "radicals_formed": "[C]#N + [CH2]C1CCC(O)CC1", "bond_dissociation_enthalpy_ev": 5.287}
{"bond": "O-H", "radicals_formed": "N#CCC1CCC([O])CC1 + [H]", "bond_dissociation_enthalpy_ev": 4.602}
{"bond": "C-H", "radicals_formed": "N#CCC1C[CH]C(O)CC1 + [H]", "bond_dissociation_enthalpy_ev": 4.325}
{"bond": "C-H", "radicals_formed": "N#CCC1[CH]CC(O)CC1 + [H]", "bond_dissociation_enthalpy_ev": 4.318}
{"bond": "C-H", "radicals_formed": "N#CC[C]1CCC(O)CC1 + [H]", "bond_dissociation_enthalpy_ev": 4.279}
{"bond": "C-O", "radicals_formed": "N#CCC1CC[CH]CC1 + [OH]", "bond_dissociation_enthalpy_ev": 4.157}
{"bond": "C-H", "radicals_formed": "N#CCC1CC[C](O)CC1 + [H]", "bond_dissociation_enthalpy_ev": 4.083}
{"bond": "C-H", "radicals_formed": "N#C[CH]C1CCC(O)CC1 + [H]", "bond_dissociation_enthalpy_ev": 4.059}
{"bond": "C-C", "radicals_formed": "[CH2]C#N + OC1CC[CH]CC1", "bond_dissociation_enthalpy_ev": 3.625}

### N#CCC1CCCCC1

{"bond": "C-C", "radicals_formed": "[C]#N + [CH2]C1CCCCC1", "bond_dissociation_enthalpy_ev": 5.293}
{"bond": "C-H", "radicals_formed": "N#CCC1[CH]CCCC1 + [H]", "bond_dissociation_enthalpy_ev": 4.315}
{"bond": "C-H", "radicals_formed": "N#CCC1CC[CH]CC1 + [H]", "bond_dissociation_enthalpy_ev": 4.299}
{"bond": "C-H", "radicals_formed": "N#CCC1C[CH]CCC1 + [H]", "bond_dissociation_enthalpy_ev": 4.299}
{"bond": "C-H", "radicals_formed": "N#CC[C]1CCCCC1 + [H]", "bond_dissociation_enthalpy_ev": 4.270}
{"bond": "C-H", "radicals_formed": "N#C[CH]C1CCCCC1 + [H]", "bond_dissociation_enthalpy_ev": 4.054}
{"bond": "C-C", "radicals_formed": "[CH2]C#N + [CH]1CCCCC1", "bond_dissociation_enthalpy_ev": 3.630}

### N#Cc1ccc(C2CCC(C(=O)O)CC2)cc1

{"bond": "C-C", "radicals_formed": "[C]#N + O=C(O)C1CCC(c2cc[c]cc2)CC1", "bond_dissociation_enthalpy_ev": 5.827}
{"bond": "C-H", "radicals_formed": "N#Cc1[c]cc(C2CCC(C(=O)O)CC2)cc1 + [H]", "bond_dissociation_enthalpy_ev": 4.958}
{"bond": "C-H", "radicals_formed": "N#Cc1c[c]c(C2CCC(C(=O)O)CC2)cc1 + [H]", "bond_dissociation_enthalpy_ev": 4.880}
{"bond": "C-O", "radicals_formed": "N#Cc1ccc(C2CCC([C]=O)CC2)cc1 + [OH]", "bond_dissociation_enthalpy_ev": 4.736}
{"bond": "O-H", "radicals_formed": "N#Cc1ccc(C2CCC(C([O])=O)CC2)cc1 + [H]", "bond_dissociation_enthalpy_ev": 4.732}
{"bond": "C-C", "radicals_formed": "N#Cc1cc[c]cc1 + O=C(O)C1CC[CH]CC1", "bond_dissociation_enthalpy_ev": 4.469}
{"bond": "C-H", "radicals_formed": "N#Cc1ccc(C2C[CH]C(C(=O)O)CC2)cc1 + [H]", "bond_dissociation_enthalpy_ev": 4.320}
{"bond": "C-H", "radicals_formed": "N#Cc1ccc(C2[CH]CC(C(=O)O)CC2)cc1 + [H]", "bond_dissociation_enthalpy_ev": 4.295}
{"bond": "C-C", "radicals_formed": "N#Cc1ccc(C2CC[CH]CC2)cc1 + O=[C]O", "bond_dissociation_enthalpy_ev": 3.979}
{"bond": "C-H", "radicals_formed": "N#Cc1ccc(C2CC[C](C(=O)O)CC2)cc1 + [H]", "bond_dissociation_enthalpy_ev": 3.947}
{"bond": "C-H", "radicals_formed": "N#Cc1ccc([C]2CCC(C(=O)O)CC2)cc1 + [H]", "bond_dissociation_enthalpy_ev": 3.803}

### N#Cc1ccc(C2CCC(C(N)=O)CC2)cc1

{"bond": "C-C", "radicals_formed": "[C]#N + NC(=O)C1CCC(c2cc[c]cc2)CC1", "bond_dissociation_enthalpy_ev": 5.831}
{"bond": "C-H", "radicals_formed": "N#Cc1[c]cc(C2CCC(C(N)=O)CC2)cc1 + [H]", "bond_dissociation_enthalpy_ev": 4.955}
{"bond": "C-H", "radicals_formed": "N#Cc1c[c]c(C2CCC(C(N)=O)CC2)cc1 + [H]", "bond_dissociation_enthalpy_ev": 4.910}
{"bond": "N-H", "radicals_formed": "N#Cc1ccc(C2CCC(C([NH])=O)CC2)cc1 + [H]", "bond_dissociation_enthalpy_ev": 4.852}
{"bond": "C-C", "radicals_formed": "N#Cc1cc[c]cc1 + NC(=O)C1CC[CH]CC1", "bond_dissociation_enthalpy_ev": 4.477}
{"bond": "C-H", "radicals_formed": "N#Cc1ccc(C2[CH]CC(C(N)=O)CC2)cc1 + [H]", "bond_dissociation_enthalpy_ev": 4.285}
{"bond": "C-H", "radicals_formed": "N#Cc1ccc(C2C[CH]C(C(N)=O)CC2)cc1 + [H]", "bond_dissociation_enthalpy_ev": 4.284}
{"bond": "C-N", "radicals_formed": "N#Cc1ccc(C2CCC([C]=O)CC2)cc1 + [NH2]", "bond_dissociation_enthalpy_ev": 4.272}
{"bond": "C-H", "radicals_formed": "N#Cc1ccc(C2CC[C](C(N)=O)CC2)cc1 + [H]", "bond_dissociation_enthalpy_ev": 4.020}
{"bond": "C-H", "radicals_formed": "N#Cc1ccc([C]2CCC(C(N)=O)CC2)cc1 + [H]", "bond_dissociation_enthalpy_ev": 3.801}
{"bond": "C-C", "radicals_formed": "N#Cc1ccc(C2CC[CH]CC2)cc1 + N[C]=O", "bond_dissociation_enthalpy_ev": 3.741}

### NC(=O)C1CCC(Br)CC1

{"bond": "N-H", "radicals_formed": "[NH]C(=O)C1CCC(Br)CC1 + [H]", "bond_dissociation_enthalpy_ev": 4.859}
{"bond": "C-H", "radicals_formed": "NC(=O)C1[CH]CC(Br)CC1 + [H]", "bond_dissociation_enthalpy_ev": 4.328}
{"bond": "C-N", "radicals_formed": "[NH2] + O=[C]C1CCC(Br)CC1", "bond_dissociation_enthalpy_ev": 4.274}
{"bond": "C-H", "radicals_formed": "NC(=O)C1CC[C](Br)CC1 + [H]", "bond_dissociation_enthalpy_ev": 4.244}
{"bond": "C-H", "radicals_formed": "NC(=O)C1C[CH]C(Br)CC1 + [H]", "bond_dissociation_enthalpy_ev": 4.192}
{"bond": "C-H", "radicals_formed": "NC(=O)[C]1CCC(Br)CC1 + [H]", "bond_dissociation_enthalpy_ev": 4.013}
{"bond": "C-C", "radicals_formed": "N[C]=O + BrC1CC[CH]CC1", "bond_dissociation_enthalpy_ev": 3.747}
{"bond": "C-Br", "radicals_formed": "NC(=O)C1CC[CH]CC1 + [Br]", "bond_dissociation_enthalpy_ev": 3.139}

### NC(=O)C1CCC(CC(=O)O)CC1

{"bond": "N-H", "radicals_formed": "[NH]C(=O)C1CCC(CC(=O)O)CC1 + [H]", "bond_dissociation_enthalpy_ev": 4.843}
{"bond": "C-O", "radicals_formed": "NC(=O)C1CCC(C[C]=O)CC1 + [OH]", "bond_dissociation_enthalpy_ev": 4.745}
{"bond": "O-H", "radicals_formed": "NC(=O)C1CCC(CC([O])=O)CC1 + [H]", "bond_dissociation_enthalpy_ev": 4.745}
{"bond": "C-H", "radicals_formed": "NC(=O)C1[CH]CC(CC(=O)O)CC1 + [H]", "bond_dissociation_enthalpy_ev": 4.306}
{"bond": "C-H", "radicals_formed": "NC(=O)C1C[CH]C(CC(=O)O)CC1 + [H]", "bond_dissociation_enthalpy_ev": 4.301}
{"bond": "C-N", "radicals_formed": "[NH2] + O=[C]C1CCC(CC(=O)O)CC1", "bond_dissociation_enthalpy_ev": 4.261}
{"bond": "C-H", "radicals_formed": "NC(=O)C1CC[C](CC(=O)O)CC1 + [H]", "bond_dissociation_enthalpy_ev": 4.227}
{"bond": "C-H", "radicals_formed": "NC(=O)C1CCC([CH]C(=O)O)CC1 + [H]", "bond_dissociation_enthalpy_ev": 4.118}
{"bond": "C-C", "radicals_formed": "[CH2]C1CCC(C(N)=O)CC1 + O=[C]O", "bond_dissociation_enthalpy_ev": 4.043}
{"bond": "C-H", "radicals_formed": "NC(=O)[C]1CCC(CC(=O)O)CC1 + [H]", "bond_dissociation_enthalpy_ev": 4.011}
{"bond": "C-C", "radicals_formed": "N[C]=O + O=C(O)CC1CC[CH]CC1", "bond_dissociation_enthalpy_ev": 3.742}
{"bond": "C-C", "radicals_formed": "NC(=O)C1CC[CH]CC1 + [CH2]C(=O)O", "bond_dissociation_enthalpy_ev": 3.727}